Calculated enthalpies of isomers of C3H7NS2 (isolated molecules, 298.15 K, ±0.7 kJ/mol)

isomer,enthalpy above the lowest of these (kJ/mol)
CSC/N=C/S,0.0
CSC/N=C\S,0.4